## Computed geometry of C=Cc1cc(OC)c(F)c(Oc2ccc3ncnnc3c2)c1, C16H12FN3O2 (isolated molecules, Å, at the energy minimum)

34
C=Cc1cc(OC)c(F)c(Oc2ccc3ncnnc3c2)c1 C16H12FN3O2
O 2.570 -0.399 2.313
C 0.524 -1.747 -1.026
C 0.579 -0.890 1.217
N -4.683 3.081 0.106
H -0.602 1.127 -0.310
C 1.978 -0.847 1.186
C -4.428 0.704 0.384
N -2.735 4.379 -0.401
C 3.987 -0.350 2.309
H -0.060 -2.091 -1.868
C 1.914 -1.716 -1.079
C -2.208 -0.232 0.151
C -0.137 -1.330 0.121
H 4.600 -1.657 -1.884
C -3.601 -0.380 0.399
O -1.510 -1.408 0.189
H 3.711 -1.246 0.002
C -3.890 1.989 0.119
H 4.412 -1.344 2.165
H 4.352 0.322 1.531
C 3.888 -2.078 -2.580
H -4.642 5.118 -0.169
H 4.271 0.031 3.283
C -4.060 4.208 -0.149
H -3.974 -1.373 0.602
H -5.488 0.617 0.573
C 2.634 -1.263 0.036
H 4.276 -2.434 -3.522
C -1.655 0.988 -0.117
F -0.065 -0.497 2.316
H 1.923 -2.577 -3.062
C 2.582 -2.157 -2.310
N -1.958 3.334 -0.393
C -2.507 2.118 -0.131

Rotational constants (GHz): 0.517, 0.147, 0.142